Calculated positions (Å) and forces (meV/Å, ±9), distorted molecules. Atoms in the order of the SMILES, hydrogens last

C#CCCC(=O)C[C@H](O)[S@@](C)=O

Energy above the relaxed shape: 1494 meV

Positions:
C1 2.275 0.086 3.957
C2 2.170 0.840 3.053
C3 1.895 1.632 1.786
C4 0.502 1.480 1.340
C5 0.392 0.169 0.584
O6 1.282 -0.558 0.302
C7 -1.033 -0.368 0.335
C8 -1.176 -1.110 -0.909
O9 -0.303 -2.281 -0.989
S10 -0.763 0.010 -2.374
C11 -1.483 -0.992 -3.575
O12 -1.642 1.116 -2.215
H13 2.418 -0.538 4.873
H14 2.693 1.475 1.123
H15 2.086 2.667 2.209
H16 -0.228 1.536 2.074
H17 0.314 2.217 0.579
H18 -1.362 -0.989 1.165
H19 -1.802 0.525 0.295
H20 -2.198 -1.472 -1.150
H21 0.530 -1.973 -0.679
H22 -1.253 -0.577 -4.665
H23 -0.946 -2.038 -3.628
H24 -2.557 -1.064 -3.587

Forces:
C1 590 -2562 3872
C2 -684 1452 -3611
C3 1300 1770 5030
C4 1387 -1088 -2970
C5 -3445 -109 1307
O6 2640 -621 -631
C7 -1735 3225 750
C8 827 -2385 -2486
O9 -2316 688 -516
S10 2071 -2577 909
C11 1732 -2397 -4369
O12 -2219 3548 465
H13 -249 1036 -1596
H14 511 -516 -1325
H15 -458 -651 -934
H16 -1194 128 1423
H17 -452 580 -297
H18 259 -45 268
H19 1445 -1543 109
H20 548 307 501
H21 1254 368 531
H22 -187 -380 2336
H23 -1197 1870 501
H24 -428 -98 733

N#CC(=O)/C=C\[C@H](O)CF

Energy above the relaxed shape: 6170 meV

Positions:
N1 -1.287 -2.327 3.666
C2 -1.012 -1.881 2.771
C3 -0.897 -0.943 1.506
O4 -1.620 -0.350 0.986
C5 0.504 -0.912 0.963
C6 0.936 -0.375 -0.129
C7 0.031 0.057 -1.272
O8 0.886 0.248 -2.453
C9 -0.046 1.749 -0.883
F10 -0.717 2.506 -1.853
H11 1.360 -1.337 1.775
H12 2.068 -0.539 -0.393
H13 -0.749 -0.312 -1.259
H14 0.577 0.861 -3.082
H15 -0.800 1.814 0.105
H16 0.951 2.275 -0.588

Forces:
N1 -5096 -9254 17910
C2 4190 10434 -18823
C3 13230 -8851 6105
O4 -13108 8296 -6291
C5 2669 -2640 6301
C6 2166 -862 -4228
C7 16745 12678 561
O8 118 -3332 1533
C9 -2765 -667 3587
F10 917 -834 116
H11 -2374 1097 -2286
H12 -2357 855 481
H13 -13632 -6481 -930
H14 -1252 1068 -641
H15 2123 -69 -2401
H16 -1570 -1436 -994

COCCC(=O)/C=C/O

Energy above the relaxed shape: 947 meV

Positions:
C1 -1.162 -1.341 3.144
O2 -0.521 -0.437 2.274
C3 -0.610 -0.871 0.934
C4 0.087 0.158 0.076
C5 0.049 -0.207 -1.393
O6 -0.498 -1.230 -1.769
C7 0.682 0.688 -2.369
C8 1.301 1.826 -2.031
O9 1.899 2.683 -2.882
H10 -1.057 -0.954 4.153
H11 -2.225 -1.432 2.901
H12 -0.569 -2.632 3.071
H13 -1.658 -0.976 0.633
H14 -0.140 -1.853 0.815
H15 -0.379 1.133 0.222
H16 1.126 0.257 0.397
H17 0.620 0.370 -3.403
H18 1.381 2.170 -1.010
H19 1.812 2.351 -3.780

Forces:
C1 1649 -2686 -478
O2 -169 -613 375
C3 -51 10 -145
C4 18 -2 8
C5 3 15 -7
O6 -10 -14 8
C7 3 -2 10
C8 15 30 4
O9 -8 -5 42
H10 191 -240 -1
H11 162 -327 -83
H12 -1813 3813 241
H13 34 -2 14
H14 -7 14 64
H15 -8 21 -8
H16 -2 3 1
H17 -2 1 0
H18 -1 -5 -20
H19 -4 -13 -26

C=CC[C@H]1NC(=O)[C@@H]1C(F)(F)F

Energy above the relaxed shape: 2326 meV

Positions:
C1 -3.340 0.024 -0.174
C2 -2.237 -0.545 -0.529
C3 -1.011 -0.744 0.126
C4 0.109 -0.069 -0.351
N5 0.079 1.326 -0.183
C6 1.244 1.483 0.674
O7 1.739 2.485 1.251
C8 1.448 0.003 0.719
C9 2.717 -0.434 -0.032
F10 3.770 -0.278 0.807
F11 2.624 -1.762 -0.534
F12 3.055 0.236 -1.164
H13 -3.278 0.465 0.846
H14 -4.144 0.133 -0.727
H15 -2.270 -0.980 -1.557
H16 -0.723 -1.953 0.089
H17 -1.041 -0.643 1.188
H18 0.427 -0.470 -1.301
H19 -0.568 2.020 -0.366
H20 1.396 -0.549 1.598

Forces:
C1 2615 1434 5308
C2 -813 -1628 -4600
C3 195 -6189 3369
C4 4688 560 477
N5 4113 1618 2072
C6 -1729 3521 910
O7 -1526 -3533 -2179
C8 10 -879 -4880
C9 960 -979 -1016
F10 -708 -857 -720
F11 160 1963 1808
F12 -867 138 1124
H13 -754 -159 -707
H14 -3647 380 -2537
H15 242 298 579
H16 -773 2717 -226
H17 -596 597 989
H18 256 413 -608
H19 -1530 1234 -793
H20 -299 -646 1629

Cc1ccc([C@H]2C=C2Oc2ccccc2)cc1

Energy above the relaxed shape: 536 meV

Positions:
C1 3.021 0.142 4.548
C2 2.132 0.605 3.398
C3 2.146 -0.051 2.172
C4 1.292 0.376 1.188
C5 0.375 1.383 1.312
C6 -0.562 1.770 0.246
C7 -0.121 1.753 -1.223
C8 -0.994 0.892 -0.813
O9 -1.744 -0.185 -0.961
C10 -1.824 -0.869 -2.184
C11 -1.144 -0.382 -3.324
C12 -1.226 -1.176 -4.488
C13 -2.037 -2.367 -4.506
C14 -2.636 -2.789 -3.346
C15 -2.511 -2.058 -2.195
C16 0.312 1.971 2.573
C17 1.157 1.582 3.650
H18 3.054 0.889 5.299
H19 4.045 0.006 4.185
H20 2.692 -0.762 5.015
H21 2.875 -0.800 2.029
H22 1.349 -0.145 0.190
H23 -1.189 2.594 0.579
H24 0.548 2.160 -1.969
H25 -0.602 0.503 -3.326
H26 -0.768 -0.831 -5.378
H27 -2.076 -2.911 -5.387
H28 -3.197 -3.691 -3.351
H29 -3.019 -2.398 -1.278
H30 -0.407 2.770 2.776
H31 1.089 2.099 4.583

Forces:
C1 407 375 -1457
C2 -462 -379 1700
C3 -149 1303 847
C4 543 -1879 -2853
C5 -154 87 1539
C6 316 1289 391
C7 137 77 -444
C8 3 -629 -903
O9 -818 -869 -130
C10 1514 1433 -175
C11 -1419 -2660 -369
C12 -1652 -733 1336
C13 1879 2509 874
C14 77 -70 -590
C15 -906 2 1721
C16 11 508 1222
C17 -53 -94 -2292
H18 36 759 747
H19 -124 -140 116
H20 -301 -648 54
H21 492 -792 -399
H22 -61 537 1061
H23 -299 8 -113
H24 -186 -53 289
H25 768 1299 122
H26 440 150 -691
H27 -234 -974 -1433
H28 -375 -537 109
H29 444 304 -492
H30 116 -252 -201
H31 10 68 412

CC(=O)N[C@H]1COC(=O)[C@H]1C(F)F

Energy above the relaxed shape: 4256 meV

Positions:
C1 2.600 1.817 -0.040
C2 1.282 1.580 0.708
O3 0.859 2.215 1.591
N4 0.810 0.479 0.063
C5 -0.508 -0.215 0.715
C6 -1.637 0.861 0.376
O7 -2.265 0.651 -0.897
C8 -1.974 -0.902 -1.023
O9 -2.346 -1.232 -2.045
C10 -1.054 -1.400 0.112
C11 -0.143 -2.374 -0.419
F12 0.670 -2.846 0.573
F13 0.677 -2.016 -1.420
H14 3.333 1.622 0.679
H15 2.713 2.913 -0.064
H16 2.869 1.396 -1.029
H17 1.059 -0.127 -0.808
H18 -0.353 -0.333 1.869
H19 -2.561 0.673 1.187
H20 -1.370 2.026 0.346
H21 -1.796 -1.715 0.707
H22 -0.751 -3.178 -0.887

Forces:
C1 82 2969 129
C2 3569 -2616 -5967
O3 -1634 1240 2820
N4 -4697 -5258 361
C5 1719 5700 1484
C6 -2874 2542 2427
O7 2427 -3989 2281
C8 600 6185 440
O9 -1119 -3859 -3322
C10 273 2616 -3642
C11 6 -4238 -554
F12 -438 61 -223
F13 327 1344 -277
H14 1458 -960 956
H15 -133 -150 -561
H16 -762 -52 833
H17 512 2525 2317
H18 -151 466 -2266
H19 2387 747 -1502
H20 -76 -2898 718
H21 -2025 -2278 2836
H22 549 -97 710

CP(C)[C@](O)(C#N)CB(O)O

Energy above the relaxed shape: 3195 meV

Positions:
C1 0.268 1.818 1.692
P2 0.122 1.826 -0.104
C3 -1.522 2.152 -0.382
C4 -0.082 -0.015 -0.356
O5 -0.460 -0.327 -1.741
C6 -1.201 -0.573 0.626
N7 -2.021 -1.041 1.272
C8 1.277 -0.737 -0.218
B9 1.450 -2.258 -0.486
O10 2.277 -3.173 0.205
O11 0.520 -2.944 -1.352
H12 1.232 1.531 1.982
H13 -0.375 1.346 2.032
H14 0.260 2.869 1.883
H15 -2.364 1.759 0.307
H16 -1.956 2.103 -1.384
H17 -1.658 3.337 -0.120
H18 -1.305 -0.014 -1.917
H19 2.010 -0.367 -0.866
H20 1.546 -0.678 0.915
H21 2.135 -4.071 -0.119
H22 -0.081 -2.319 -1.838

Forces:
C1 9475 8076 -6379
P2 2816 -1675 -993
C3 -5623 4298 1698
C4 -262 -1829 -578
O5 2120 -467 1541
C6 3109 826 -2625
N7 -1177 -438 1000
C8 -581 -957 3988
B9 -2748 -4085 -633
O10 -527 1831 -796
O11 848 1818 263
H12 1292 -756 284
H13 -10691 -7548 6311
H14 -509 698 729
H15 1566 -21 -780
H16 655 -143 -113
H17 361 -2423 -761
H18 -2327 982 -415
H19 1092 1709 -611
H20 178 434 -1974
H21 -94 400 -46
H22 1029 -730 892

C=C[C@H](CCO)OC(=O)Cc1ccc(C#N)cc1

Energy above the relaxed shape: 484 meV

Positions:
C1 2.998 -3.099 2.201
C2 1.821 -2.597 1.876
C3 1.587 -1.203 1.392
C4 0.769 -0.373 2.325
C5 0.579 1.063 1.846
O6 1.784 1.777 1.737
O7 0.910 -1.321 0.094
C8 1.261 -0.460 -0.877
O9 2.132 0.368 -0.735
C10 0.391 -0.639 -2.087
C11 -0.835 0.212 -1.939
C12 -2.071 -0.414 -1.744
C13 -3.203 0.423 -1.565
C14 -3.026 1.827 -1.599
C15 -4.220 2.652 -1.434
N16 -5.169 3.268 -1.262
C17 -1.845 2.409 -1.803
C18 -0.715 1.585 -1.976
H19 3.066 -4.137 2.575
H20 3.867 -2.562 2.032
H21 0.893 -3.225 1.959
H22 2.596 -0.760 1.183
H23 -0.221 -0.856 2.505
H24 1.298 -0.362 3.272
H25 -0.029 1.097 0.939
H26 -0.034 1.579 2.572
H27 2.171 1.510 0.875
H28 0.155 -1.667 -2.189
H29 1.015 -0.326 -2.925
H30 -2.144 -1.453 -1.715
H31 -4.137 0.013 -1.416
H32 -1.718 3.472 -1.872
H33 0.259 2.046 -2.142

Forces:
C1 -1117 -1876 334
C2 -2012 -580 -81
C3 1600 -326 -1055
C4 -683 131 131
C5 -560 -100 379
O6 350 -294 -993
O7 -128 14 42
C8 165 -263 1174
O9 -143 108 -498
C10 1043 853 -146
C11 69 -680 -130
C12 -953 3060 238
C13 3061 230 -474
C14 -3555 -1123 442
C15 1700 -1223 -131
N16 -1237 850 154
C17 3167 219 -611
C18 -185 886 -6
H19 89 790 -246
H20 1637 949 -42
H21 981 649 68
H22 -951 -57 320
H23 608 304 -217
H24 50 73 221
H25 245 -93 -296
H26 -28 185 369
H27 -199 261 763
H28 -339 -919 -107
H29 -256 33 -101
H30 -180 -1458 34
H31 -1837 -683 296
H32 -159 269 99
H33 -247 -191 70